**Enthalpies of isomers, computed (isolated molecules, 298.15 K)**

C5H7NO5S (±0.9 kJ/mol):

isomer: relative enthalpy (kJ/mol)
COC(=O)[C@H]1O[C@]1(SC)[N+](=O)[O-]: 1.4
COC(=O)[C@H]1O[C@@]1(SC)[N+](=O)[O-]: 0.0

C9H12OSi (±0.9 kJ/mol):

CO/C=C\c1cccc([SiH3])c1: 3.0
CO/C=C/c1cccc([SiH3])c1: 0.0

C12H19NO3 (±3 kJ/mol):

O=[N+]([O-])[C@H]1OCC[C@]23CCCC[C@H]2CC[C@H]13: 137.8
CCC(=O)[C@H]1C[C@]2(/C(=N\O)OC)CCC[C@H]12: 130.5
C#C[C@]1(OC)C[C@@H](NC(C)=O)[C@H](OCC)C1: 101.2
COc1ccc([C@H](O)[C@H](O)CN(C)C)cc1: 0.0

C12H14F3P (±1.1 kJ/mol):

C/C(=C/c1ccc(C(F)(F)F)cc1)P(C)C: 5.5
C/C(=C\c1ccc(C(F)(F)F)cc1)P(C)C: 0.0